# Reaction enthalpies from bond strengths, calculated (isolated molecules, 298.15 K, bond dissociation enthalpies in kcal/mol, ±0.5 kcal/mol)

C=COC(C#N)C=CN(C)C + C -> C=CC + CN(C)C=CC(O)C#N; broken C-O in C=COC(C#N)C=CN(C)C 97.7, C-H in C 104.7; formed C-C in C=CC 101.1, O-H in CN(C)C=CC(O)C#N 104.3; ΔH 202.4 - 205.4 = -3.0 kcal/mol